# Electron affinities of radicals (computed, gas phase, 298.15 K, from a machine-learned potential, ±1.9 kJ/mol)

| radical | anion | electron affinity (kJ/mol) |
| --- | --- | --- |
| C[C](C=O)NC(C)=O | CC(=O)N[C-](C)C=O | 163 |
| O=C([CH]F)NCS | O=C([CH-]F)NCS | 171 |
| O=C[C](O)C(O)C1CC1 | O=C[C-](O)C(O)C1CC1 | 173 |
| [CH2]C(=O)NC(C)C=O | [CH2-]C(=O)NC(C)C=O | 176 |
| NC(=O)[CH]C#CCS | NC(=O)[CH-]C#CCS | 200 |
| C[C](C=O)C[N+](=O)[O-] | C[C-](C=O)C[N+](=O)[O-] | 235 |
| C#CC(Cl)C[O] | C#CC(Cl)C[O-] | 238 |
| O=C(CF)NC[S] | O=C(CF)NC[S-] | 252 |
| NC(=O)CC#CC[S] | NC(=O)CC#CC[S-] | 270 |
| [O]C(C=O)C(O)C1CC1 | O=CC([O-])C(O)C1CC1 | 279 |
| [O]C(C(O)C=O)C1CC1 | O=CC(O)C([O-])C1CC1 | 285 |
| [NH]C(=O)CC#CCS | [NH-]C(=O)CC#CCS | 298 |
| CC(=O)[N]C(C)C=O | CC(=O)[N-]C(C)C=O | 300 |
| O=C(CF)[N]CS | O=C(CF)[N-]CS | 322 |
| [C]#CC(Cl)CO | [C-]#CC(Cl)CO | 359 |